## Electron affinities of radicals, computed (isolated molecules, 298.15 K, ±2 kJ/mol)

radical	anion	electron affinity (kJ/mol)
[CH2]S(=O)(=O)c1cccnc1N(C)C	[CH2-]S(=O)(=O)c1cccnc1N(C)C	235